## Conformers, calculated (gas phase, atoms numbered as in the SMILES, hydrogens last, machine-learned potential, ±0.1 kcal/mol)

### CC(=O)CN[C@H]([SiH3])C(=O)O

conformer: shape, energy above the lowest (kcal/mol)
1: C1-C2-C4-N5 -171°; C2-C4-N5-C6 72°; C4-N5-C6-Si7 -154°; N5-C6-C8-O9 -164°; C6-C8-O10-H21 -2°; hydrogen bond O10-H···N5 1.94 Å, 0.00
2: C1-C2-C4-N5 165°; C2-C4-N5-C6 159°; C4-N5-C6-Si7 -156°; N5-C6-C8-O9 -163°; C6-C8-O10-H21 -2°; hydrogen bond O10-H···N5 1.94 Å, 0.48
3: C1-C2-C4-N5 -88°; C2-C4-N5-C6 -56°; C4-N5-C6-Si7 -152°; N5-C6-C8-O9 17°; C6-C8-O10-H21 -178°, 1.31
4: C1-C2-C4-N5 165°; C2-C4-N5-C6 157°; C4-N5-C6-Si7 -91°; N5-C6-C8-O9 170°; C6-C8-O10-H21 1°; hydrogen bond O10-H···N5 1.92 Å, 1.43
5: C1-C2-C4-N5 167°; C2-C4-N5-C6 157°; C4-N5-C6-Si7 59°; N5-C6-C8-O9 4°; C6-C8-O10-H21 180°, 1.57

### CP(C)Cc1nncc(OC#N)n1

1: C1-P2-C4-C5 -47°; P2-C4-C5-N6 -90°; C8-C9-O10-C11 177°, 0.00
2: C1-P2-C4-C5 50°; P2-C4-C5-N6 -92°; C8-C9-O10-C11 178°, 0.02
3: C1-P2-C4-C5 173°; P2-C4-C5-N6 -111°; C8-C9-O10-C11 177°, 0.86
4: C1-P2-C4-C5 -180°; P2-C4-C5-N6 92°; C8-C9-O10-C11 179°, 0.88

### CC#C/C=C\C(=O)OCCCl

1: C4-C5-C6-O7 -3°; C5-C6-O8-C9 179°; C6-O8-C9-C10 80°; O8-C9-C10-Cl11 175°, 0.00
2: C4-C5-C6-O7 -174°; C5-C6-O8-C9 -179°; C6-O8-C9-C10 -179°; O8-C9-C10-Cl11 -67°, 0.27
3: C4-C5-C6-O7 0°; C5-C6-O8-C9 -180°; C6-O8-C9-C10 -179°; O8-C9-C10-Cl11 -180°, 0.55
4: C4-C5-C6-O7 -3°; C5-C6-O8-C9 179°; C6-O8-C9-C10 180°; O8-C9-C10-Cl11 68°, 0.57
5: C4-C5-C6-O7 179°; C5-C6-O8-C9 -179°; C6-O8-C9-C10 -82°; O8-C9-C10-Cl11 -173°, 0.75